# Calculated enthalpies of isomers of C12H18F4N4OS (isolated molecules, 298.15 K, machine-learned potential, ±0.014 eV)

isomer	relative enthalpy (eV)
C[C@H]1CC[C@H](N(C)c2nnsc2C(F)(F)F)[C@H]([C@@H](F)CO)N1	0.274
C[C@H]1CC[C@@H](N(C)c2nnsc2C(F)(F)F)[C@H]([C@H](F)CO)N1	0.240
C[C@H]1CC[C@H](N(C)c2nnsc2C(F)(F)F)[C@H]([C@H](F)CO)N1	0.107
C[C@H]1CC[C@H](N(C)c2nnsc2C(F)(F)F)[C@@H]([C@@H](F)CO)N1	0.000